Bond strengths, calculated (gas phase, 298.15 K, from a machine-learned potential, ±2 kJ/mol):

FC(F)(F)OCSSCc1ccncc1:

{"bond": "C-S", "radicals_formed": "FC(F)(F)OCS[S] + [CH2]c1ccncc1", "bond_dissociation_enthalpy_kj_per_mol": 216}
{"bond": "C-S", "radicals_formed": "[CH2]OC(F)(F)F + [S]SCc1ccncc1", "bond_dissociation_enthalpy_kj_per_mol": 246}
{"bond": "S-S", "radicals_formed": "FC(F)(F)OC[S] + [S]Cc1ccncc1", "bond_dissociation_enthalpy_kj_per_mol": 284}
{"bond": "C-H", "radicals_formed": "FC(F)(F)OCSS[CH]c1ccncc1 + [H]", "bond_dissociation_enthalpy_kj_per_mol": 363}
{"bond": "C-O", "radicals_formed": "[O]C(F)(F)F + [CH2]SSCc1ccncc1", "bond_dissociation_enthalpy_kj_per_mol": 381}
{"bond": "C-H", "radicals_formed": "FC(F)(F)O[CH]SSCc1ccncc1 + [H]", "bond_dissociation_enthalpy_kj_per_mol": 398}
{"bond": "C-C", "radicals_formed": "[CH2]SSCOC(F)(F)F + [c]1ccncc1", "bond_dissociation_enthalpy_kj_per_mol": 412}
{"bond": "C-O", "radicals_formed": "F[C](F)F + [O]CSSCc1ccncc1", "bond_dissociation_enthalpy_kj_per_mol": 417}
{"bond": "C-H", "radicals_formed": "FC(F)(F)OCSSCc1c[c]ncc1 + [H]", "bond_dissociation_enthalpy_kj_per_mol": 449}
{"bond": "C-H", "radicals_formed": "FC(F)(F)OCSSCc1[c]cncc1 + [H]", "bond_dissociation_enthalpy_kj_per_mol": 475}
{"bond": "C-F", "radicals_formed": "[F] + F[C](F)OCSSCc1ccncc1", "bond_dissociation_enthalpy_kj_per_mol": 531}

FC(F)CSSCC(F)F:

{"bond": "C-S", "radicals_formed": "[CH2]C(F)F + FC(F)CS[S]", "bond_dissociation_enthalpy_kj_per_mol": 251}
{"bond": "S-S", "radicals_formed": "FC(F)C[S] + FC(F)C[S]", "bond_dissociation_enthalpy_kj_per_mol": 273}
{"bond": "C-C", "radicals_formed": "F[CH]F + [CH2]SSCC(F)F", "bond_dissociation_enthalpy_kj_per_mol": 369}
{"bond": "C-H", "radicals_formed": "FC(F)[CH]SSCC(F)F + [H]", "bond_dissociation_enthalpy_kj_per_mol": 403}
{"bond": "C-H", "radicals_formed": "F[C](F)CSSCC(F)F + [H]", "bond_dissociation_enthalpy_kj_per_mol": 422}
{"bond": "C-F", "radicals_formed": "[F] + F[CH]CSSCC(F)F", "bond_dissociation_enthalpy_kj_per_mol": 495}

FCCSSCC1CC1:

{"bond": "C-S", "radicals_formed": "FCCS[S] + [CH2]C1CC1", "bond_dissociation_enthalpy_kj_per_mol": 240}
{"bond": "C-S", "radicals_formed": "[CH2]CF + [S]SCC1CC1", "bond_dissociation_enthalpy_kj_per_mol": 250}
{"bond": "S-S", "radicals_formed": "FCC[S] + [S]CC1CC1", "bond_dissociation_enthalpy_kj_per_mol": 277}
{"bond": "C-C", "radicals_formed": "[CH2]F + [CH2]SSCC1CC1", "bond_dissociation_enthalpy_kj_per_mol": 361}
{"bond": "C-H", "radicals_formed": "FCCSS[CH]C1CC1 + [H]", "bond_dissociation_enthalpy_kj_per_mol": 388}
{"bond": "C-H", "radicals_formed": "FC[CH]SSCC1CC1 + [H]", "bond_dissociation_enthalpy_kj_per_mol": 392}
{"bond": "C-C", "radicals_formed": "[CH2]SSCCF + [CH]1CC1", "bond_dissociation_enthalpy_kj_per_mol": 392}
{"bond": "C-H", "radicals_formed": "F[CH]CSSCC1CC1 + [H]", "bond_dissociation_enthalpy_kj_per_mol": 413}
{"bond": "C-H", "radicals_formed": "FCCSSC[C]1CC1 + [H]", "bond_dissociation_enthalpy_kj_per_mol": 446}
{"bond": "C-H", "radicals_formed": "FCCSSCC1[CH]C1 + [H]", "bond_dissociation_enthalpy_kj_per_mol": 455}
{"bond": "C-F", "radicals_formed": "[F] + [CH2]CSSCC1CC1", "bond_dissociation_enthalpy_kj_per_mol": 468}

FCCSSCCl:

{"bond": "C-S", "radicals_formed": "FCCS[S] + [CH2]Cl", "bond_dissociation_enthalpy_kj_per_mol": 235}
{"bond": "C-S", "radicals_formed": "[CH2]CF + [S]SCCl", "bond_dissociation_enthalpy_kj_per_mol": 256}
{"bond": "S-S", "radicals_formed": "FCC[S] + [S]CCl", "bond_dissociation_enthalpy_kj_per_mol": 277}
{"bond": "C-Cl", "radicals_formed": "[CH2]SSCCF + [Cl]", "bond_dissociation_enthalpy_kj_per_mol": 322}
{"bond": "C-C", "radicals_formed": "[CH2]F + [CH2]SSCCl", "bond_dissociation_enthalpy_kj_per_mol": 361}
{"bond": "C-H", "radicals_formed": "FCCSS[CH]Cl + [H]", "bond_dissociation_enthalpy_kj_per_mol": 392}
{"bond": "C-H", "radicals_formed": "FC[CH]SSCCl + [H]", "bond_dissociation_enthalpy_kj_per_mol": 399}
{"bond": "C-H", "radicals_formed": "F[CH]CSSCCl + [H]", "bond_dissociation_enthalpy_kj_per_mol": 410}
{"bond": "C-F", "radicals_formed": "[F] + [CH2]CSSCCl", "bond_dissociation_enthalpy_kj_per_mol": 465}

Fc1ccc(CSSCCCl)cc1:

{"bond": "C-S", "radicals_formed": "[CH2]c1ccc(F)cc1 + [S]SCCCl", "bond_dissociation_enthalpy_kj_per_mol": 209}
{"bond": "C-S", "radicals_formed": "Fc1ccc(CS[S])cc1 + [CH2]CCl", "bond_dissociation_enthalpy_kj_per_mol": 255}
{"bond": "S-S", "radicals_formed": "Fc1ccc(C[S])cc1 + [S]CCCl", "bond_dissociation_enthalpy_kj_per_mol": 288}
{"bond": "C-Cl", "radicals_formed": "[CH2]CSSCc1ccc(F)cc1 + [Cl]", "bond_dissociation_enthalpy_kj_per_mol": 352}
{"bond": "C-C", "radicals_formed": "[CH2]SSCc1ccc(F)cc1 + [CH2]Cl", "bond_dissociation_enthalpy_kj_per_mol": 353}
{"bond": "C-H", "radicals_formed": "Fc1ccc([CH]SSCCCl)cc1 + [H]", "bond_dissociation_enthalpy_kj_per_mol": 365}
{"bond": "C-H", "radicals_formed": "Fc1ccc(CSS[CH]CCl)cc1 + [H]", "bond_dissociation_enthalpy_kj_per_mol": 394}
{"bond": "C-H", "radicals_formed": "Fc1ccc(CSSC[CH]Cl)cc1 + [H]", "bond_dissociation_enthalpy_kj_per_mol": 407}
{"bond": "C-C", "radicals_formed": "Fc1cc[c]cc1 + [CH2]SSCCCl", "bond_dissociation_enthalpy_kj_per_mol": 419}
{"bond": "C-H", "radicals_formed": "Fc1c[c]c(CSSCCCl)cc1 + [H]", "bond_dissociation_enthalpy_kj_per_mol": 475}
{"bond": "C-H", "radicals_formed": "Fc1[c]cc(CSSCCCl)cc1 + [H]", "bond_dissociation_enthalpy_kj_per_mol": 483}
{"bond": "C-F", "radicals_formed": "[F] + ClCCSSCc1cc[c]cc1", "bond_dissociation_enthalpy_kj_per_mol": 529}

N#CCCSSCBr:

{"bond": "C-S", "radicals_formed": "N#CCCS[S] + [CH2]Br", "bond_dissociation_enthalpy_kj_per_mol": 243}
{"bond": "C-S", "radicals_formed": "[CH2]CC#N + [S]SCBr", "bond_dissociation_enthalpy_kj_per_mol": 257}
{"bond": "C-Br", "radicals_formed": "[CH2]SSCCC#N + [Br]", "bond_dissociation_enthalpy_kj_per_mol": 266}
{"bond": "S-S", "radicals_formed": "N#CCC[S] + [S]CBr", "bond_dissociation_enthalpy_kj_per_mol": 281}
{"bond": "C-C", "radicals_formed": "[CH2]C#N + [CH2]SSCBr", "bond_dissociation_enthalpy_kj_per_mol": 325}
{"bond": "C-H", "radicals_formed": "N#C[CH]CSSCBr + [H]", "bond_dissociation_enthalpy_kj_per_mol": 388}
{"bond": "C-H", "radicals_formed": "N#CCCSS[CH]Br + [H]", "bond_dissociation_enthalpy_kj_per_mol": 397}
{"bond": "C-H", "radicals_formed": "N#CC[CH]SSCBr + [H]", "bond_dissociation_enthalpy_kj_per_mol": 401}
{"bond": "C-C", "radicals_formed": "[C]#N + [CH2]CSSCBr", "bond_dissociation_enthalpy_kj_per_mol": 498}